Electron affinities of radicals, computed (gas phase, 298.15 K, ±0.4 kcal/mol)

radical            anion               electron affinity (kcal/mol)
[S]C=CC=NCCl       [S-]C=CC=NCCl       69.2
[CH2]C(=O)OC=CC=O  [CH2-]C(=O)OC=CC=O  64.2
[C]#CC=CCBr        [C-]#CC=CCBr        78.9
[CH2]C(=O)C=CCBr   [CH2-]C(=O)C=CCBr   53.4
[CH2]C(=O)CC=CCBr  [CH2-]C(=O)CC=CCBr  51.7
CC(=O)[N]C=CCBr    CC(=O)[N-]C=CCBr    65.6